## Tautomeric equilibria, computed (isolated molecules, 298.15 K, machine-learned potential, ±2 kJ/mol)

tautomer A,tautomer B,ΔH (A to B) (kJ/mol),ΔG (A to B) (kJ/mol),B at equilibrium (%)
C#CC1=CC=CNC1=C(C)C,C#Cc1cccnc1C(C)C,-107,-103,>99